**Electron affinities of radicals, computed (isolated molecules, 298.15 K, ±2 kJ/mol)**

radical: anion, electron affinity (kJ/mol)
CC[CH]C(=O)C=CCF: CC[CH-]C(=O)C=CCF, 202.4